**Computed tautomeric equilibria (gas phase, 298.15 K, machine-learned potential, ±1.7 kJ/mol)**

tautomer A,tautomer B,ΔH (A to B) (kJ/mol),ΔG (A to B) (kJ/mol),B at equilibrium (%)
NCCNC(=O)C(N)N,NCCNC(O)=C(N)N,102,105,<1
NCCNC(=O)C(N)N,N=C(N)C(O)NCCN,47,50,<1
NCCNC(=O)C(N)N,NCCN=C(O)C(N)N,49,52,<1